Calculated conformers (gas phase, atoms numbered as in the SMILES, hydrogens last, ±0.004 eV)

O=C(CC(F)(F)F)/N=C/CCO

conformer: shape | ΔE (eV)
1: O1-C2-C3-C4 -117°; C2-C3-C4-F5 -70°; O1-C2-N8-C9 55°; N8-C9-C10-C11 -4°; C9-C10-C11-O12 64°; hydrogen bond O12-H···N8 2.22 Å | 0.000
2: O1-C2-C3-C4 -8°; C2-C3-C4-F5 63°; O1-C2-N8-C9 42°; N8-C9-C10-C11 7°; C9-C10-C11-O12 -64°; hydrogen bond O12-H···N8 2.20 Å | 0.009
3: O1-C2-C3-C4 -96°; C2-C3-C4-F5 -64°; O1-C2-N8-C9 -38°; N8-C9-C10-C11 6°; C9-C10-C11-O12 -64°; hydrogen bond O12-H···N8 2.20 Å | 0.037
4: O1-C2-C3-C4 121°; C2-C3-C4-F5 -48°; O1-C2-N8-C9 -65°; N8-C9-C10-C11 106°; C9-C10-C11-O12 61° | 0.084
5: O1-C2-C3-C4 1°; C2-C3-C4-F5 -61°; O1-C2-N8-C9 0°; N8-C9-C10-C11 0°; C9-C10-C11-O12 180° | 0.138

O=C(CC(F)(F)F)/N=C/CF

1: O1-C2-C3-C4 -121°; C2-C3-C4-F5 -73°; O1-C2-N8-C9 65°; N8-C9-C10-F11 160° | 0.000
2: O1-C2-C3-C4 -124°; C2-C3-C4-F5 48°; O1-C2-N8-C9 63°; N8-C9-C10-F11 -151° | 0.001
3: O1-C2-C3-C4 -6°; C2-C3-C4-F5 62°; O1-C2-N8-C9 44°; N8-C9-C10-F11 -148° | 0.007
4: O1-C2-C3-C4 -103°; C2-C3-C4-F5 57°; O1-C2-N8-C9 61°; N8-C9-C10-F11 2° | 0.034